Computed reaction energies (isolated molecules, 298.15 K, from a machine-learned potential, ±0.03 eV)

{"reaction": "CC(C)CC(=O)C=[N+]=[N-] + O ⇌ CC(C)CC(=O)CO + N#N", "type": "exchange of diazo nitrogen for water", "reaction_enthalpy_ev": -2.213, "gibbs_energy_of_reaction_ev": -2.172}
{"reaction": "CC(C)CC(=O)C=[N+]=[N-] + CO ⇌ COC(O)(C=[N+]=[N-])CC(C)C", "type": "addition of methanol to the carbonyl group", "reaction_enthalpy_ev": 0.055, "gibbs_energy_of_reaction_ev": 0.620}
{"reaction": "CC(C)CC(=O)C=[N+]=[N-] + ClCl ⇌ CC(C)(Cl)CC(=O)C=[N+]=[N-] + Cl", "type": "chlorination of a saturated carbon", "reaction_enthalpy_ev": -1.424, "gibbs_energy_of_reaction_ev": -1.369}
{"reaction": "CC(C)CC(=O)C=[N+]=[N-] + CN ⇌ CN=C(C=[N+]=[N-])CC(C)C + O", "type": "imine formation with methylamine", "reaction_enthalpy_ev": 0.049, "gibbs_energy_of_reaction_ev": 0.123}
{"reaction": "CC(C)CC(=O)C=[N+]=[N-] + NO ⇌ CC(C)CC(C=[N+]=[N-])=NO + O", "type": "oxime formation", "reaction_enthalpy_ev": -0.277, "gibbs_energy_of_reaction_ev": -0.196}
{"reaction": "CC(C)CC(=O)C=[N+]=[N-] + C ⇌ CC(=O)C=[N+]=[N-] + CC(C)C", "type": "exchange of groups with methane", "reaction_enthalpy_ev": 0.137, "gibbs_energy_of_reaction_ev": 0.073}
{"reaction": "CC(C)CC(=O)C=[N+]=[N-] + [H][H] ⇌ CC(C)CC(O)C=[N+]=[N-]", "type": "hydrogenation of the C=O bond", "reaction_enthalpy_ev": -0.245, "gibbs_energy_of_reaction_ev": 0.130}
{"reaction": "CC(C)CC(=O)C=[N+]=[N-] + O ⇌ CC(C)CC(O)(O)C=[N+]=[N-]", "type": "hydration of the carbonyl group", "reaction_enthalpy_ev": 0.247, "gibbs_energy_of_reaction_ev": 0.758}